# Computed vibrations (gas phase, harmonic)

## CC(C)[C@@H]1[C@@H](C=O)N[C@@H](P(C)C)N1C#N, C10H18N3OP

Harmonic vibrations (cm^-1): 30, 58, 68, 70, 98, 111, 131, 155, 178, 196, 200, 209, 215, 229, 242, 274, 278, 298, 334, 362, 430, 459, 512, 530, 574, 597, 616, 689, 732, 738, 760, 798, 827, 864, 874, 883, 904, 939, 941, 966, 980, 992, 996, 1021, 1084, 1120, 1150, 1156, 1168, 1217, 1234, 1238, 1259, 1311, 1317, 1324, 1335, 1350, 1363, 1385, 1394, 1403, 1417, 1432, 1464, 1466, 1468, 1477, 1482, 1492, 1505, 1515, 1516, 1781, 2264, 2972, 3022, 3025, 3028, 3031, 3037, 3039, 3067, 3073, 3096, 3105, 3114, 3116, 3116, 3123, 3134, 3135, 3530
Zero-point energy: 173.3 kcal/mol
Entropy at 298.15 K (vibrations below 60 cm^-1 counted as 60): 557.0 J/(mol K)
Rotational constants (GHz): 0.741, 0.445, 0.345

## CC(C)[C@@H]1[C@@H](C=O)N[C@H](P(C)C)N1C#N, C10H18N3OP

Harmonic vibrations (cm^-1): 28, 58, 63, 78, 81, 105, 118, 156, 176, 189, 200, 210, 222, 234, 248, 268, 289, 319, 330, 367, 410, 415, 457, 523, 574, 594, 690, 695, 735, 740, 755, 827, 836, 860, 878, 897, 901, 934, 941, 967, 977, 979, 1013, 1037, 1078, 1121, 1147, 1162, 1181, 1196, 1208, 1263, 1279, 1314, 1317, 1328, 1333, 1347, 1356, 1370, 1403, 1408, 1417, 1426, 1467, 1467, 1472, 1477, 1482, 1494, 1502, 1512, 1521, 1776, 2267, 2969, 3015, 3025, 3026, 3028, 3031, 3037, 3048, 3065, 3100, 3108, 3114, 3115, 3118, 3127, 3132, 3138, 3488
Zero-point energy: 173.2 kcal/mol
Entropy at 298.15 K (vibrations below 60 cm^-1 counted as 60): 560.4 J/(mol K)
Rotational constants (GHz): 0.604, 0.441, 0.372

## CC(C)[C@@H]1[C@H](C=O)N[C@@H](P(C)C)N1C#N, C10H18N3OP

Harmonic vibrations (cm^-1): 41, 63, 66, 88, 90, 121, 126, 157, 174, 177, 186, 208, 216, 236, 240, 266, 284, 313, 340, 388, 403, 431, 474, 517, 601, 664, 692, 697, 736, 744, 787, 791, 826, 833, 880, 888, 900, 942, 946, 967, 974, 983, 1013, 1048, 1067, 1084, 1136, 1150, 1179, 1197, 1224, 1248, 1276, 1295, 1315, 1325, 1330, 1356, 1360, 1379, 1408, 1417, 1422, 1434, 1467, 1468, 1475, 1482, 1489, 1494, 1500, 1515, 1519, 1772, 2266, 2978, 3024, 3027, 3028, 3032, 3036, 3038, 3058, 3064, 3108, 3112, 3114, 3115, 3122, 3132, 3134, 3141, 3482
Zero-point energy: 173.4 kcal/mol
Entropy at 298.15 K (vibrations below 60 cm^-1 counted as 60): 556.0 J/(mol K)
Rotational constants (GHz): 0.722, 0.409, 0.364